**Computed conformers (gas phase, atoms numbered as in the SMILES, hydrogens last, machine-learned potential, ±0.1 kcal/mol)**

CCC(=O)C=O:

conformer  shape                              energy above the lowest (kcal/mol)
1          C1-C2-C3-O4 -1°; C2-C3-C5-O6 1°    0.00
2          C1-C2-C3-O4 100°; C2-C3-C5-O6 -4°  0.93

O=[N+]([O-])OCCCO:

conformer  shape                                                                                                                     energy above the lowest (kcal/mol)
1          O1-N2-O4-C5 -178°; N2-O4-C5-C6 178°; O4-C5-C6-C7 -65°; C5-C6-C7-O8 -60°; C6-C7-O8-H15 175°                                0.00
2          O1-N2-O4-C5 176°; N2-O4-C5-C6 -79°; O4-C5-C6-C7 -61°; C5-C6-C7-O8 -62°; C6-C7-O8-H15 174°                                 0.01
3          O1-N2-O4-C5 2°; N2-O4-C5-C6 95°; O4-C5-C6-C7 -70°; C5-C6-C7-O8 -62°; C6-C7-O8-H15 83°; hydrogen bond O8-H···O1 2.13 Å     0.16
4          O1-N2-O4-C5 178°; N2-O4-C5-C6 -179°; O4-C5-C6-C7 60°; C5-C6-C7-O8 -79°; C6-C7-O8-H15 55°; hydrogen bond O8-H···O4 2.15 Å  0.69
5          O1-N2-O4-C5 -1°; N2-O4-C5-C6 180°; O4-C5-C6-C7 -178°; C5-C6-C7-O8 -61°; C6-C7-O8-H15 -179°                                0.69

CC(C)(C)[C@@H]1CCC[C@@H]2N[C@@]21N:

conformer  shape                                   energy above the lowest (kcal/mol)
1          C1-C2-C5-C6 171°; N10-C11-N12-H31 -98°  0.00
2          C1-C2-C5-C6 49°; N10-C11-N12-H31 -75°   1.04
3          C1-C2-C5-C6 -54°; N10-C11-N12-H31 43°   2.05
4          C1-C2-C5-C6 -39°; N10-C11-N12-H31 149°  2.18
5          C1-C2-C5-C6 -73°; N10-C11-N12-H31 23°   2.71